Proton affinities (computed, gas phase, 298.15 K, from a machine-learned potential, ±0.4 kcal/mol)

**NC(=O)CBCCl**

ion formed	atom	proton affinity (kcal/mol)
NC(=[OH+])CBCCl	O	214.1

**O=C(O)CB[SiH3]**

ion formed	atom	proton affinity (kcal/mol)
OC(=[OH+])CB[SiH3]	O	192.1

**O=CBCO**

ion formed	atom	proton affinity (kcal/mol)
OCBC=[OH+]	O	198.0